## Conformers, calculated (isolated molecules, atoms numbered as in the SMILES, hydrogens last, from a machine-learned potential, ±0.4 kJ/mol)

### COc1ccccc1C(=O)N[C@H]1CCC[C@@H](C#N)C1

| conformer | shape | ΔE (kJ/mol) |
| --- | --- | --- |
| 1 | C1-O2-C3-C4 0°; C7-C8-C9-O10 -4°; C8-C9-N11-C12 179°; C9-N11-C12-C13 79°; N11 on C12 axial; C17 on C16 axial | 0.00 |
| 2 | C1-O2-C3-C4 1°; C7-C8-C9-O10 -3°; C8-C9-N11-C12 179°; C9-N11-C12-C13 157°; N11 on C12 equatorial; C17 on C16 equatorial | 3.64 |
| 3 | C1-O2-C3-C4 -1°; C7-C8-C9-O10 0°; C8-C9-N11-C12 -179°; C9-N11-C12-C13 159°; N11 on C12 equatorial; C17 on C16 equatorial | 3.65 |
| 4 | C1-O2-C3-C4 1°; C7-C8-C9-O10 4°; C8-C9-N11-C12 -180°; C9-N11-C12-C13 81°; N11 on C12 equatorial; C17 on C16 equatorial | 3.94 |

### C=C[C@H](NC(C)=O)S/C=C/OC

| conformer | shape | ΔE (kJ/mol) |
| --- | --- | --- |
| 1 | C1-C2-C3-N4 -8°; C2-C3-N4-C5 145°; C3-N4-C5-C6 165°; C2-C3-S8-C9 -178°; C3-S8-C9-C10 -104° | 0.00 |
| 2 | C1-C2-C3-N4 -130°; C2-C3-N4-C5 147°; C3-N4-C5-C6 167°; C2-C3-S8-C9 175°; C3-S8-C9-C10 -101° | 3.69 |
| 3 | C1-C2-C3-N4 -132°; C2-C3-N4-C5 142°; C3-N4-C5-C6 178°; C2-C3-S8-C9 -62°; C3-S8-C9-C10 -105° | 14.05 |
| 4 | C1-C2-C3-N4 -9°; C2-C3-N4-C5 141°; C3-N4-C5-C6 173°; C2-C3-S8-C9 -66°; C3-S8-C9-C10 -98° | 17.13 |
| 5 | C1-C2-C3-N4 -123°; C2-C3-N4-C5 170°; C3-N4-C5-C6 -26°; C2-C3-S8-C9 70°; C3-S8-C9-C10 87° | 23.87 |

### CC(=O)NCNCC(N)=O

| conformer | shape | ΔE (kJ/mol) |
| --- | --- | --- |
| 1 | C1-C2-N4-C5 -178°; C2-N4-C5-N6 65°; N4-C5-N6-C7 58°; C5-N6-C7-C8 165°; N6-C7-C8-N9 -16° | 0.00 |
| 2 | C1-C2-N4-C5 176°; C2-N4-C5-N6 -73°; N4-C5-N6-C7 166°; C5-N6-C7-C8 -68°; N6-C7-C8-N9 -13°; hydrogen bond N9-H···O3 2.01 Å | 1.33 |
| 3 | C1-C2-N4-C5 179°; C2-N4-C5-N6 -69°; N4-C5-N6-C7 -55°; C5-N6-C7-C8 72°; N6-C7-C8-N9 42° | 3.77 |
| 4 | C1-C2-N4-C5 -178°; C2-N4-C5-N6 69°; N4-C5-N6-C7 179°; C5-N6-C7-C8 -84°; N6-C7-C8-N9 -18° | 4.56 |
| 5 | C1-C2-N4-C5 -178°; C2-N4-C5-N6 -98°; N4-C5-N6-C7 61°; C5-N6-C7-C8 84°; N6-C7-C8-N9 -85°; hydrogen bond N9-H···O3 1.94 Å | 5.70 |

### CC(=O)C/C=C/C(=O)Cc1ccccc1

| conformer | shape | ΔE (kJ/mol) |
| --- | --- | --- |
| 1 | C1-C2-C4-C5 164°; C2-C4-C5-C6 -133°; C5-C6-C7-O8 178°; C6-C7-C9-C10 78°; C7-C9-C10-C11 -126° | 0.00 |
| 2 | C1-C2-C4-C5 79°; C2-C4-C5-C6 -118°; C5-C6-C7-O8 175°; C6-C7-C9-C10 -70°; C7-C9-C10-C11 -57° | 0.69 |
| 3 | C1-C2-C4-C5 -99°; C2-C4-C5-C6 116°; C5-C6-C7-O8 -179°; C6-C7-C9-C10 -74°; C7-C9-C10-C11 -53° | 2.65 |
| 4 | C1-C2-C4-C5 -81°; C2-C4-C5-C6 110°; C5-C6-C7-O8 -5°; C6-C7-C9-C10 -58°; C7-C9-C10-C11 113° | 3.46 |
| 5 | C1-C2-C4-C5 81°; C2-C4-C5-C6 -116°; C5-C6-C7-O8 2°; C6-C7-C9-C10 -63°; C7-C9-C10-C11 -61° | 5.18 |

### C#C[C@H]1SC[C@@H]1C(=O)Nc1nncc2ccncc12

| conformer | shape | ΔE (kJ/mol) |
| --- | --- | --- |
| 1 | C5-C6-C7-O8 4°; C6-C7-N9-C10 165°; C7-N9-C10-N11 -127° | 0.00 |
| 2 | C5-C6-C7-O8 16°; C6-C7-N9-C10 -167°; C7-N9-C10-N11 128° | 0.40 |
| 3 | C5-C6-C7-O8 -61°; C6-C7-N9-C10 -167°; C7-N9-C10-N11 127° | 4.19 |
| 4 | C5-C6-C7-O8 -77°; C6-C7-N9-C10 170°; C7-N9-C10-N11 -129° | 4.69 |
| 5 | C5-C6-C7-O8 115°; C6-C7-N9-C10 164°; C7-N9-C10-N11 -126° | 7.82 |

### CC(=O)OCNC(=O)c1cccc(CO)c1

| conformer | shape | ΔE (kJ/mol) |
| --- | --- | --- |
| 1 | C1-C2-O4-C5 -179°; C2-O4-C5-N6 -68°; O4-C5-N6-C7 -87°; C5-N6-C7-O8 -6°; N6-C7-C9-C10 19° | 0.00 |
| 2 | C1-C2-O4-C5 -180°; C2-O4-C5-N6 -67°; O4-C5-N6-C7 -91°; C5-N6-C7-O8 -9°; N6-C7-C9-C10 -22° | 0.50 |
| 3 | C1-C2-O4-C5 -180°; C2-O4-C5-N6 67°; O4-C5-N6-C7 93°; C5-N6-C7-O8 9°; N6-C7-C9-C10 -157° | 1.25 |
| 4 | C1-C2-O4-C5 179°; C2-O4-C5-N6 -68°; O4-C5-N6-C7 -86°; C5-N6-C7-O8 -6°; N6-C7-C9-C10 -162° | 2.88 |
| 5 | C1-C2-O4-C5 176°; C2-O4-C5-N6 -175°; O4-C5-N6-C7 81°; C5-N6-C7-O8 7°; N6-C7-C9-C10 160° | 12.05 |